Torsional energies (computed, isolated molecules, the rest relaxed at each angle, atoms numbered as in the SMILES, hydrogens last, machine-learned potential, ±0.4 kJ/mol)

Oc1cc(Br)ccn1:

H9-O1-C2-C3 angle (degrees): torsional energy (kJ/mol)
-165: 2.2
-150: 8.4
-135: 16.9
-120: 25.7
-105: 32.8
-90: 36.7
-75: 36.9
-60: 34.0
-45: 29.6
-30: 25.1
-15: 21.8
0: 20.7
15: 21.8
30: 25.1
45: 29.6
60: 34.0
75: 36.9
90: 36.7
105: 32.8
120: 25.7
135: 16.9
150: 8.4
165: 2.2
180: 0.0

CSc1ccncn1:

C1-S2-C3-C4 angle (degrees): torsional energy (kJ/mol)
-165: 1.8
-150: 6.7
-135: 13.0
-120: 19.4
-105: 25.0
-90: 28.7
-75: 29.1
-60: 26.2
-45: 20.9
-30: 14.6
-15: 9.9
0: 8.2
15: 9.9
30: 14.6
45: 20.9
60: 26.2
75: 29.1
90: 28.7
105: 25.0
120: 19.4
135: 13.0
150: 6.7
165: 1.8
180: 0.0